**Conformers of CSC[C@](C)(COC(F)(F)F)S[C@]1(S)c2nsc([N+](=O)[O-])c2[C@@H]1O, computed (gas phase, atoms numbered as in the SMILES, hydrogens last, from a machine-learned potential, ±0.4 kJ/mol)**

conformer	shape	energy above the lowest (kJ/mol)
1	C1-S2-C3-C4 168°; S2-C3-C4-C5 -76°; C3-C4-C6-O7 175°; C4-C6-O7-C8 -168°; C6-O7-C8-F9 -176°	0.00
2	C1-S2-C3-C4 -94°; S2-C3-C4-C5 56°; C3-C4-C6-O7 -177°; C4-C6-O7-C8 173°; C6-O7-C8-F9 178°	11.42
3	C1-S2-C3-C4 165°; S2-C3-C4-C5 -75°; C3-C4-C6-O7 56°; C4-C6-O7-C8 177°; C6-O7-C8-F9 -61°	13.18
4	C1-S2-C3-C4 172°; S2-C3-C4-C5 169°; C3-C4-C6-O7 58°; C4-C6-O7-C8 -175°; C6-O7-C8-F9 -61°	15.63
5	C1-S2-C3-C4 99°; S2-C3-C4-C5 66°; C3-C4-C6-O7 179°; C4-C6-O7-C8 -155°; C6-O7-C8-F9 -174°	18.29